**Conformers (calculated, isolated molecules, atoms numbered as in the SMILES, hydrogens last, ±0.1 kcal/mol)**

CC#Cc1cccc(CC(C)C)c1

conformer  shape                                  energy above the lowest (kcal/mol)
1          C7-C8-C9-C10 74°; C8-C9-C10-C11 -174°  0.00
2          C7-C8-C9-C10 105°; C8-C9-C10-C11 -63°  0.01
3          C7-C8-C9-C10 89°; C8-C9-C10-C11 63°    0.62
4          C7-C8-C9-C10 89°; C8-C9-C10-C11 63°    0.62

CC#Cc1cccc(CC2CC2)c1

conformer  shape                                   energy above the lowest (kcal/mol)
1          C7-C8-C9-C10 -84°; C8-C9-C10-C11 -156°  0.00
2          C7-C8-C9-C10 88°; C8-C9-C10-C11 -156°   0.02
3          C7-C8-C9-C10 92°; C8-C9-C10-C11 -153°   0.02
4          C7-C8-C9-C10 90°; C8-C9-C10-C11 -36°    0.06
5          C7-C8-C9-C10 75°; C8-C9-C10-C11 85°     0.08

CC#Cc1cccc(C[C@@H]2CO2)c1

conformer  shape                                  energy above the lowest (kcal/mol)
1          C7-C8-C9-C10 -69°; C8-C9-C10-C11 147°  0.00
2          C7-C8-C9-C10 -87°; C8-C9-C10-C11 -93°  0.15
3          C7-C8-C9-C10 92°; C8-C9-C10-C11 -94°   0.17
4          C7-C8-C9-C10 109°; C8-C9-C10-C11 148°  0.19
5          C7-C8-C9-C10 96°; C8-C9-C10-C11 -96°   0.20

CC#Cc1cccc(CCF)c1

conformer  shape                                  energy above the lowest (kcal/mol)
1          C7-C8-C9-C10 90°; C8-C9-C10-F11 -180°  0.00
2          C7-C8-C9-C10 82°; C8-C9-C10-F11 -66°   0.38
3          C7-C8-C9-C10 93°; C8-C9-C10-F11 66°    0.53

CC#Cc1cccc(CCO)c1

conformer  shape                                                        energy above the lowest (kcal/mol)
1          C7-C8-C9-C10 95°; C8-C9-C10-O11 -62°; C9-C10-O11-H23 59°     0.00
2          C7-C8-C9-C10 -82°; C8-C9-C10-O11 -63°; C9-C10-O11-H23 59°    0.01
3          C7-C8-C9-C10 91°; C8-C9-C10-O11 -179°; C9-C10-O11-H23 -179°  1.16
4          C7-C8-C9-C10 87°; C8-C9-C10-O11 -178°; C9-C10-O11-H23 -64°   1.26
5          C7-C8-C9-C10 90°; C8-C9-C10-O11 178°; C9-C10-O11-H23 64°     1.31

CC#Cc1cccc(COC(C)=O)c1

conformer  shape                                                        energy above the lowest (kcal/mol)
1          C7-C8-C9-O10 -96°; C8-C9-O10-C11 85°; C9-O10-C11-C12 -177°   0.00
2          C7-C8-C9-O10 98°; C8-C9-O10-C11 -85°; C9-O10-C11-C12 177°    0.00
3          C7-C8-C9-O10 -84°; C8-C9-O10-C11 -87°; C9-O10-C11-C12 177°   0.17
4          C7-C8-C9-O10 92°; C8-C9-O10-C11 -180°; C9-O10-C11-C12 -180°  0.72
5          C7-C8-C9-O10 -74°; C8-C9-O10-C11 180°; C9-O10-C11-C12 -180°  0.73